One bond to hydrogen stretched or pressed, computed positions (Å) and forces (kcal/mol/Å, ±0.2). Atoms in the order of the SMILES, hydrogens last

molecule                              bond    relaxed length (Å)  length (Å)  force on H, away from its neighbour (kcal/mol/Å)  energy above the relaxed shape (kcal/mol)
CC(=O)C[C@H](N)CC1CC1                 C4–H15  1.094               1.312       -88.0                                             11.8
FC(F)(F)O[C@H]1C=CCC[C@@H]1Oc1ccccc1  C9–H23  1.092               0.961       144.5                                             8.3
CC/C=N/CC(=O)OC                       C1–H12  1.087               1.000       86.6                                              3.5
C/N=C(/CO)CCC#N                       C7–H18  1.089               1.307       -90.6                                             12.1

## CC(=O)C[C@H](N)CC1CC1

{"atoms": ["C", "C", "O", "C", "C", "N", "C", "C", "C", "C", "H", "H", "H", "H", "H", "H", "H", "H", "H", "H", "H", "H", "H", "H", "H"],
 "positions": [[-1.566, 3.392, -1.706], [-1.163, 1.939, -1.67], [-1.444, 1.18, -2.574], [-0.382, 1.494, -0.453], [-0.01, 0.021, -0.451], [-1.234, -0.773, -0.38], [0.88, -0.294, 0.744], [1.376, -1.716, 0.765], [0.577, -2.787, 1.458], [1.869, -2.305, 2.054], [-2.128, 3.599, -2.61], [-2.167, 3.633, -0.83], [-0.676, 4.021, -1.669], [-0.98, 1.721, 0.434], [0.693, 2.243, -0.382], [0.561, -0.181, -1.368], [-1.741, -0.667, -1.249], [-0.998, -1.752, -0.292], [1.736, 0.387, 0.733], [0.318, -0.095, 1.662], [1.907, -2.025, -0.128], [-0.34, -2.483, 1.942], [0.559, -3.777, 1.026], [2.72, -2.968, 2.02], [1.813, -1.683, 2.935]],
 "forces": [[0.1, -0.5, -0.2], [4.5, 4.9, -0.6], [0.5, -0.8, 1.4], [59.8, 40.6, 3.2], [6.1, 1.9, -0.8], [-1.3, 1.9, -0.1], [0.9, -0.5, 0.0], [-0.3, 0.2, -0.2], [-0.5, -1.0, -0.3], [0.8, -0.2, 0.0], [-0.2, -0.2, 0.0], [-0.3, 0.1, 0.5], [-0.3, -0.2, 0.0], [3.8, 2.7, 0.8], [-72.4, -49.8, -4.9], [-0.3, 0.0, 0.4], [-0.1, 0.0, -0.3], [0.5, 0.1, 0.7], [-0.7, -0.2, -0.2], [-0.1, 0.0, 0.3], [-0.1, 0.0, 0.2], [-0.2, 0.2, 0.1], [0.1, 0.4, 0.2], [-0.1, 0.1, 0.1], [-0.1, 0.2, 0.0]]}

## FC(F)(F)O[C@H]1C=CCC[C@@H]1Oc1ccccc1

{"atoms": ["F", "C", "F", "F", "O", "C", "C", "C", "C", "C", "C", "O", "C", "C", "C", "C", "C", "C", "H", "H", "H", "H", "H", "H", "H", "H", "H", "H", "H", "H", "H"],
 "positions": [[0.007, -2.898, 3.498], [-0.25, -1.829, 2.768], [-0.585, -0.827, 3.591], [-1.343, -2.085, 2.028], [0.821, -1.553, 2.026], [0.726, -0.37, 1.177], [1.902, 0.502, 1.473], [2.949, 0.602, 0.652], [3.07, -0.158, -0.633], [2.065, -1.301, -0.716], [0.689, -0.846, -0.276], [0.33, 0.237, -1.122], [-0.972, 0.647, -1.179], [-1.196, 1.789, -1.949], [-2.482, 2.285, -2.095], [-3.557, 1.653, -1.474], [-3.326, 0.52, -0.709], [-2.037, 0.005, -0.556], [-0.2, 0.155, 1.414], [1.87, 1.062, 2.398], [3.756, 1.274, 0.914], [4.084, -0.548, -0.729], [2.941, 0.449, -1.367], [2.008, -1.692, -1.731], [2.37, -2.116, -0.059], [-0.029, -1.662, -0.369], [-0.351, 2.267, -2.424], [-2.645, 3.169, -2.695], [-4.558, 2.044, -1.582], [-4.148, 0.02, -0.217], [-1.892, -0.877, 0.046]],
 "forces": [[-0.1, -0.2, 0.2], [0.5, 0.2, -0.1], [0.1, -0.1, 0.1], [-0.6, -0.1, -0.2], [0.3, 0.1, -0.1], [-0.7, 0.1, 0.0], [0.9, 0.8, 0.2], [-0.5, -1.3, 3.2], [19.3, -86.8, 103.9], [0.0, -1.6, 1.6], [0.7, -0.2, 0.7], [0.5, 0.2, -0.4], [0.2, 0.1, -0.5], [-0.8, 0.2, -0.1], [0.7, -0.1, 0.0], [0.1, -0.4, 0.6], [0.3, -0.1, -0.1], [-0.9, 0.5, 0.1], [0.2, -0.3, -0.1], [0.0, -0.2, -0.4], [0.0, 0.0, 0.1], [0.2, -1.5, 2.0], [-20.0, 90.9, -110.5], [0.1, 0.1, -0.1], [-0.4, -0.2, 0.0], [-0.2, -0.2, 0.0], [0.1, 0.0, 0.0], [0.0, 0.0, 0.0], [-0.1, -0.1, -0.1], [0.1, 0.1, -0.1], [0.1, 0.0, 0.0]]}

## CC/C=N/CC(=O)OC

{"atoms": ["C", "C", "C", "N", "C", "C", "O", "O", "C", "H", "H", "H", "H", "H", "H", "H", "H", "H", "H", "H"],
 "positions": [[-0.021, -3.055, -1.208], [-1.039, -2.028, -1.666], [-1.17, -0.849, -0.758], [-0.485, -0.731, 0.303], [-0.671, 0.487, 1.059], [0.422, 1.479, 0.72], [0.916, 1.615, -0.367], [0.739, 2.23, 1.787], [1.713, 3.247, 1.521], [0.965, -2.604, -1.117], [0.035, -3.879, -1.918], [-0.264, -3.422, -0.31], [-2.029, -2.48, -1.775], [-0.786, -1.647, -2.66], [-1.891, -0.078, -1.056], [-1.623, 0.988, 0.837], [-0.637, 0.274, 2.124], [1.873, 3.75, 2.467], [2.634, 2.798, 1.162], [1.339, 3.94, 0.773]],
 "forces": [[20.8, 29.8, -72.7], [0.6, 1.2, -2.4], [-0.4, -0.2, 0.2], [0.3, -0.3, 0.2], [0.0, -0.1, -0.5], [0.2, 0.7, 0.7], [-0.1, -0.1, 0.0], [-0.1, -0.3, -0.6], [0.0, -0.6, 0.3], [0.1, 0.5, -1.8], [0.4, 0.7, -1.4], [-21.4, -31.7, 77.7], [-0.2, -0.1, 0.1], [-0.4, 0.1, 0.4], [0.1, -0.1, 0.0], [0.2, 0.1, 0.0], [0.0, -0.1, 0.2], [0.0, 0.2, 0.2], [0.1, 0.0, 0.0], [-0.2, 0.3, -0.3]]}

## C/N=C(/CO)CCC#N

{"atoms": ["C", "N", "C", "C", "O", "C", "C", "C", "N", "H", "H", "H", "H", "H", "H", "H", "H", "H", "H"],
 "positions": [[0.889, 0.585, 1.985], [1.286, -0.296, 0.905], [0.727, -0.242, -0.234], [1.221, -1.213, -1.276], [2.189, -2.085, -0.776], [-0.402, 0.662, -0.659], [-1.743, 0.13, -0.136], [-2.854, 0.985, -0.552], [-3.71, 1.684, -0.891], [1.784, 1.037, 2.408], [0.196, 1.378, 1.701], [0.431, -0.015, 2.771], [1.618, -0.633, -2.117], [0.364, -1.779, -1.661], [2.344, -1.788, 0.133], [-0.436, 0.708, -1.748], [-0.247, 1.678, -0.301], [-1.958, -1.081, -0.578], [-1.735, 0.082, 0.953]],
 "forces": [[0.3, -0.4, 0.2], [-0.2, 0.5, 0.8], [0.4, -0.7, -0.6], [-0.1, 0.0, 0.1], [-0.3, 0.0, -1.0], [-1.6, -4.4, -2.6], [-12.5, -70.3, -27.4], [1.4, -5.7, -0.8], [-0.3, 0.6, -0.1], [-0.2, 0.0, -0.2], [0.1, 0.1, 0.1], [0.0, 0.1, -0.1], [0.2, 0.0, -0.1], [-0.1, 0.0, 0.0], [0.1, 0.2, 0.9], [0.2, 0.1, 0.5], [-0.8, 0.4, 0.8], [14.2, 83.9, 31.1], [-0.8, -4.5, -1.7]]}